Calculated deprotonation enthalpy by substituent (gas phase, 298.15 K, ±0.02 eV):

substituent: molecule, product, deprotonation enthalpy (eV)
- nitro: NC(=O)COc1cccc([N+](=O)[O-])c1, NC(=O)[CH-]Oc1cccc([N+](=O)[O-])c1, 15.588
- cyano: N#Cc1cccc(OCC(N)=O)c1, N#Cc1cccc(O[CH-]C(N)=O)c1, 15.611
- methylsulfonyl: CS(=O)(=O)c1cccc(OCC(N)=O)c1, CS(=O)(=O)c1cccc(O[CH-]C(N)=O)c1, 15.643
- trifluoromethyl: NC(=O)COc1cccc(C(F)(F)F)c1, NC(=O)[CH-]Oc1cccc(C(F)(F)F)c1, 15.728
- acetyl: CC(=O)c1cccc(OCC(N)=O)c1, CC(=O)c1cccc(O[CH-]C(N)=O)c1, 15.791
- carboxy: NC(=O)COc1cccc(C(=O)O)c1, NC(=O)[CH-]Oc1cccc(C(=O)O)c1, 15.800
- chloro: NC(=O)COc1cccc(Cl)c1, NC(=O)[CH-]Oc1cccc(Cl)c1, 15.835
- ethynyl: C#Cc1cccc(OCC(N)=O)c1, C#Cc1cccc(O[CH-]C(N)=O)c1, 15.866
- methoxycarbonyl: COC(=O)c1cccc(OCC(N)=O)c1, COC(=O)c1cccc(O[CH-]C(N)=O)c1, 15.868
- hydroxy: NC(=O)COc1cccc(O)c1, NC(=O)[CH-]Oc1cccc(O)c1, 15.878
- acetamido: CC(=O)Nc1cccc(OCC(N)=O)c1, CC(=O)Nc1cccc(O[CH-]C(N)=O)c1, 15.879
- acetoxy: CC(=O)Oc1cccc(OCC(N)=O)c1, CC(=O)Oc1cccc(O[CH-]C(N)=O)c1, 15.882
- methylthio: CSc1cccc(OCC(N)=O)c1, CSc1cccc(O[CH-]C(N)=O)c1, 15.902
- methoxy: COc1cccc(OCC(N)=O)c1, COc1cccc(O[CH-]C(N)=O)c1, 15.909
- phenyl: NC(=O)COc1cccc(-c2ccccc2)c1, NC(=O)[CH-]Oc1cccc(-c2ccccc2)c1, 15.946
- aminomethyl: NCc1cccc(OCC(N)=O)c1, NCc1cccc(O[CH-]C(N)=O)c1, 15.947
- cyclopropyl: NC(=O)COc1cccc(C2CC2)c1, NC(=O)[CH-]Oc1cccc(C2CC2)c1, 16.013
- ethyl: CCc1cccc(OCC(N)=O)c1, CCc1cccc(O[CH-]C(N)=O)c1, 16.019
- methyl: Cc1cccc(OCC(N)=O)c1, Cc1cccc(O[CH-]C(N)=O)c1, 16.026
- isopropyl: CC(C)c1cccc(OCC(N)=O)c1, CC(C)c1cccc(O[CH-]C(N)=O)c1, 16.041